**Conformers (calculated, isolated molecules, atoms numbered as in the SMILES, hydrogens last, ±0.4 kJ/mol)**

**CO/C=C\N(C)C**

conformer: shape | ΔE (kJ/mol)
1: C1-O2-C3-C4 -153°; C3-C4-N5-C6 155° | 0.00
2: C1-O2-C3-C4 155°; C3-C4-N5-C6 29° | 1.57
3: C1-O2-C3-C4 -28°; C3-C4-N5-C6 154° | 8.67

**CN(C)CN(C)[C@@H]1C[C@@H](C#N)C[C@@H](Nc2cnccn2)N1**

1: C1-N2-C4-N5 -171°; N2-C4-N5-C6 67°; C4-N5-C7-C8 -180°; C12-C13-N14-C15 -171°; C13-N14-C15-C16 -171°; N5 on C7 axial; C10 on C9 equatorial; N14 on C13 equatorial | 0.00
2: C1-N2-C4-N5 168°; N2-C4-N5-C6 151°; C4-N5-C7-C8 -173°; C12-C13-N14-C15 50°; C13-N14-C15-C16 31°; N5 on C7 axial; C10 on C9 equatorial; N14 on C13 equatorial; hydrogen bond N21-H···N2 2.30 Å | 14.21
3: C1-N2-C4-N5 172°; N2-C4-N5-C6 163°; C4-N5-C7-C8 90°; C12-C13-N14-C15 -170°; C13-N14-C15-C16 -169°; N5 on C7 axial; C10 on C9 equatorial; N14 on C13 equatorial | 14.94
4: C1-N2-C4-N5 66°; N2-C4-N5-C6 101°; C4-N5-C7-C8 69°; C12-C13-N14-C15 -72°; C13-N14-C15-C16 165°; N5 on C7 equatorial; C10 on C9 axial; N14 on C13 axial | 17.36
5: C1-N2-C4-N5 -169°; N2-C4-N5-C6 69°; C4-N5-C7-C8 175°; C12-C13-N14-C15 -172°; C13-N14-C15-C16 -169° | 21.52

**CN(C)CN(C)[C@@H]1C[C@H](C#N)C[C@@H](Nc2cnccn2)N1**

1: C1-N2-C4-N5 169°; N2-C4-N5-C6 -73°; C4-N5-C7-C8 53°; C12-C13-N14-C15 -166°; C13-N14-C15-C16 167°; N5 on C7 equatorial; C10 on C9 equatorial; N14 on C13 axial | 0.00
2: C1-N2-C4-N5 -65°; N2-C4-N5-C6 169°; C4-N5-C7-C8 -81°; C12-C13-N14-C15 170°; C13-N14-C15-C16 30°; N5 on C7 equatorial; C10 on C9 equatorial; N14 on C13 axial | 4.80
3: C1-N2-C4-N5 171°; N2-C4-N5-C6 145°; C4-N5-C7-C8 -180°; C12-C13-N14-C15 -119°; C13-N14-C15-C16 -160°; N5 on C7 axial; C10 on C9 axial; N14 on C13 equatorial | 6.42
4: C1-N2-C4-N5 62°; N2-C4-N5-C6 -114°; C4-N5-C7-C8 -159°; C12-C13-N14-C15 -169°; C13-N14-C15-C16 167°; N5 on C7 equatorial; C10 on C9 equatorial; N14 on C13 axial; hydrogen bond N21-H···N20 2.28 Å | 6.64
5: C1-N2-C4-N5 169°; N2-C4-N5-C6 -73°; C4-N5-C7-C8 52°; C12-C13-N14-C15 -84°; C13-N14-C15-C16 -164°; N5 on C7 equatorial; C10 on C9 equatorial; N14 on C13 axial | 7.17

**CN(C)CN(C)[C@@H]1C[C@H](C#N)C[C@H](Nc2cnccn2)N1**

1: C1-N2-C4-N5 170°; N2-C4-N5-C6 -70°; C4-N5-C7-C8 -166°; C12-C13-N14-C15 80°; C13-N14-C15-C16 166°; N5 on C7 equatorial; C10 on C9 equatorial; N14 on C13 equatorial | 0.00
2: C1-N2-C4-N5 67°; N2-C4-N5-C6 -170°; C4-N5-C7-C8 48°; C12-C13-N14-C15 178°; C13-N14-C15-C16 -19°; N5 on C7 equatorial; C10 on C9 equatorial; N14 on C13 equatorial; hydrogen bond N21-H···N2 2.19 Å | 3.14
3: C1-N2-C4-N5 -171°; N2-C4-N5-C6 -149°; C4-N5-C7-C8 -46°; C12-C13-N14-C15 178°; C13-N14-C15-C16 -19°; N5 on C7 equatorial; C10 on C9 equatorial; N14 on C13 equatorial | 3.99
4: C1-N2-C4-N5 171°; N2-C4-N5-C6 -61°; C4-N5-C7-C8 -45°; C12-C13-N14-C15 80°; C13-N14-C15-C16 166°; N5 on C7 equatorial; C10 on C9 equatorial; N14 on C13 equatorial | 5.77
5: C1-N2-C4-N5 164°; N2-C4-N5-C6 84°; C4-N5-C7-C8 -44°; C12-C13-N14-C15 81°; C13-N14-C15-C16 165°; N5 on C7 equatorial; C10 on C9 equatorial; N14 on C13 equatorial | 6.79

**CO[C@@H]1CCCc2ncnc(CN(C)C)c21**

1: C1-O2-C3-C4 -82°; N10-C11-C12-N13 111°; C11-C12-N13-C14 -66° | 0.00
2: C1-O2-C3-C4 -78°; N10-C11-C12-N13 126°; C11-C12-N13-C14 171° | 3.60
3: C1-O2-C3-C4 -172°; N10-C11-C12-N13 114°; C11-C12-N13-C14 172° | 10.76
4: C1-O2-C3-C4 -175°; N10-C11-C12-N13 -112°; C11-C12-N13-C14 66° | 13.46
5: C1-O2-C3-C4 -82°; N10-C11-C12-N13 20°; C11-C12-N13-C14 -171° | 15.79

**CP(C)c1cccc2nccnc12**

1: C1-P2-C4-C5 -129° | 0.00
2: C1-P2-C4-C5 50° | 10.47